Geometry, computed (gas phase, Å, at the energy minimum)

16
C6H7F2N
H 0.80 -1.54 -1.46
H 1.24 3.53 0.00
H 0.06 3.51 1.31
C 0.53 0.44 0.51
C 0.30 3.09 0.34
C 0.16 -1.78 -0.61
H -1.43 -0.39 -1.20
N 1.10 -1.63 1.60
H -0.48 3.36 -0.36
H 0.24 -2.84 -0.39
C 0.63 -1.00 0.59
F -1.60 -2.16 -2.10
H 1.39 -0.97 2.32
C 0.42 1.64 0.42
F -2.11 -1.82 0.00
C -1.26 -1.45 -0.99
SMILES: CC#CC(=N)CC(F)F